Conformers, computed (gas phase, atoms numbered as in the SMILES, hydrogens last, from a machine-learned potential, ±0.1 kcal/mol)

C[Si](C)(C)CNC(=O)[C@H](N)[SiH3]

{"conformer": "1", "shape": "C1-Si2-C5-N6 63°; Si2-C5-N6-C7 -94°; C5-N6-C7-O8 -3°; N6-C7-C9-N10 14°; C7-C9-N10-H25 81°", "relative_energy_kcal_per_mol": 0.00}
{"conformer": "2", "shape": "C1-Si2-C5-N6 -24°; Si2-C5-N6-C7 -55°; C5-N6-C7-O8 3°; N6-C7-C9-N10 -12°; C7-C9-N10-H25 157°", "relative_energy_kcal_per_mol": 0.38}
{"conformer": "3", "shape": "C1-Si2-C5-N6 59°; Si2-C5-N6-C7 -96°; C5-N6-C7-O8 -3°; N6-C7-C9-N10 -14°; C7-C9-N10-H25 -88°; hydrogen bond N6-H···N10 2.16 Å", "relative_energy_kcal_per_mol": 0.45}
{"conformer": "4", "shape": "C1-Si2-C5-N6 62°; Si2-C5-N6-C7 96°; C5-N6-C7-O8 4°; N6-C7-C9-N10 -13°; C7-C9-N10-H25 157°", "relative_energy_kcal_per_mol": 0.52}
{"conformer": "5", "shape": "C1-Si2-C5-N6 179°; Si2-C5-N6-C7 103°; C5-N6-C7-O8 1°; N6-C7-C9-N10 15°; C7-C9-N10-H25 83°; hydrogen bond N6-H···N10 2.16 Å", "relative_energy_kcal_per_mol": 0.55}

FC(F)(F)Oc1cccc(CNc2cc(Br)ccn2)c1

{"conformer": "1", "shape": "F1-C2-O5-C6 -58°; C2-O5-C6-C7 174°; C9-C10-C11-N12 -100°; C10-C11-N12-C13 -82°; C11-N12-C13-C14 167°", "relative_energy_kcal_per_mol": 0.00}
{"conformer": "2", "shape": "F1-C2-O5-C6 179°; C2-O5-C6-C7 2°; C9-C10-C11-N12 -95°; C10-C11-N12-C13 -81°; C11-N12-C13-C14 166°", "relative_energy_kcal_per_mol": 0.49}
{"conformer": "3", "shape": "F1-C2-O5-C6 -180°; C2-O5-C6-C7 -91°; C9-C10-C11-N12 -116°; C10-C11-N12-C13 -177°; C11-N12-C13-C14 -168°", "relative_energy_kcal_per_mol": 0.57}
{"conformer": "4", "shape": "F1-C2-O5-C6 179°; C2-O5-C6-C7 -179°; C9-C10-C11-N12 78°; C10-C11-N12-C13 -85°; C11-N12-C13-C14 167°", "relative_energy_kcal_per_mol": 0.59}
{"conformer": "5", "shape": "F1-C2-O5-C6 62°; C2-O5-C6-C7 178°; C9-C10-C11-N12 -121°; C10-C11-N12-C13 178°; C11-N12-C13-C14 -167°", "relative_energy_kcal_per_mol": 0.81}

COC(=O)CC(=S)C1CCC1

{"conformer": "1", "shape": "C1-O2-C3-O4 0°; O2-C3-C5-C6 73°; C3-C5-C6-S7 -130°; C5-C6-C8-C9 -86°", "relative_energy_kcal_per_mol": 0.00}
{"conformer": "2", "shape": "C1-O2-C3-O4 0°; O2-C3-C5-C6 -64°; C3-C5-C6-S7 131°; C5-C6-C8-C9 -61°", "relative_energy_kcal_per_mol": 0.22}
{"conformer": "3", "shape": "C1-O2-C3-O4 0°; O2-C3-C5-C6 -179°; C3-C5-C6-S7 -119°; C5-C6-C8-C9 -121°", "relative_energy_kcal_per_mol": 0.37}
{"conformer": "4", "shape": "C1-O2-C3-O4 1°; O2-C3-C5-C6 177°; C3-C5-C6-S7 -116°; C5-C6-C8-C9 -124°", "relative_energy_kcal_per_mol": 0.38}
{"conformer": "5", "shape": "C1-O2-C3-O4 1°; O2-C3-C5-C6 174°; C3-C5-C6-S7 -101°; C5-C6-C8-C9 -5°", "relative_energy_kcal_per_mol": 1.68}

N=C(Cl)CC(N)=O

{"conformer": "1", "shape": "N1-C2-C4-C5 14°; C2-C4-C5-N6 149°; C4-C5-N6-H11 177°; hydrogen bond N1-H···O7 2.01 Å", "relative_energy_kcal_per_mol": 0.00}
{"conformer": "2", "shape": "N1-C2-C4-C5 -1°; C2-C4-C5-N6 -179°; C4-C5-N6-H11 -179°; hydrogen bond N1-H···O7 1.97 Å", "relative_energy_kcal_per_mol": 0.05}
{"conformer": "3", "shape": "N1-C2-C4-C5 95°; C2-C4-C5-N6 -140°; C4-C5-N6-H11 175°", "relative_energy_kcal_per_mol": 0.29}
{"conformer": "4", "shape": "N1-C2-C4-C5 -105°; C2-C4-C5-N6 30°; C4-C5-N6-H11 -175°", "relative_energy_kcal_per_mol": 1.68}

C#C[C@H]1C[C@H](CCO)C[C@@](N)(COC(N)=O)CC[C@H]1[Si](C)(C)C

{"conformer": "1", "shape": "C4-C5-C6-C7 63°; C5-C6-C7-O8 52°; C6-C7-O8-H33 -79°; C9-C10-N11-H36 67°; C9-C10-C12-O13 57°; hydrogen bond N15-H···O8 2.06 Å", "relative_energy_kcal_per_mol": 0.00}
{"conformer": "2", "shape": "C4-C5-C6-C7 164°; C5-C6-C7-O8 72°; C6-C7-O8-H33 -140°; C9-C10-N11-H36 -65°; C9-C10-C12-O13 74°; hydrogen bond O8-H···O16 1.99 Å", "relative_energy_kcal_per_mol": 0.87}
{"conformer": "3", "shape": "C4-C5-C6-C7 169°; C5-C6-C7-O8 -57°; C6-C7-O8-H33 -57°; C9-C10-N11-H36 168°; C9-C10-C12-O13 -175°", "relative_energy_kcal_per_mol": 2.95}
{"conformer": "4", "shape": "C4-C5-C6-C7 55°; C5-C6-C7-O8 -82°; C6-C7-O8-H33 -179°; C9-C10-N11-H36 178°; C9-C10-C12-O13 -59°", "relative_energy_kcal_per_mol": 3.44}
{"conformer": "5", "shape": "C4-C5-C6-C7 69°; C5-C6-C7-O8 -179°; C6-C7-O8-H33 180°; C9-C10-N11-H36 63°; C9-C10-C12-O13 -58°", "relative_energy_kcal_per_mol": 4.45}

C#C[C@H]1C[C@@H](CCO)C[C@](N)(COC(N)=O)CC[C@H]1[Si](C)(C)C

{"conformer": "1", "shape": "C4-C5-C6-C7 -64°; C5-C6-C7-O8 -59°; C6-C7-O8-H33 74°; C9-C10-N11-H36 68°; C9-C10-C12-O13 -55°; hydrogen bond N15-H···O8 2.05 Å", "relative_energy_kcal_per_mol": 0.00}
{"conformer": "2", "shape": "C4-C5-C6-C7 -173°; C5-C6-C7-O8 51°; C6-C7-O8-H33 173°; C9-C10-N11-H36 -53°; C9-C10-C12-O13 173°", "relative_energy_kcal_per_mol": 1.63}
{"conformer": "3", "shape": "C4-C5-C6-C7 -63°; C5-C6-C7-O8 -173°; C6-C7-O8-H33 -64°; C9-C10-N11-H36 -52°; C9-C10-C12-O13 178°", "relative_energy_kcal_per_mol": 2.56}
{"conformer": "4", "shape": "C4-C5-C6-C7 -167°; C5-C6-C7-O8 177°; C6-C7-O8-H33 -179°; C9-C10-N11-H36 -50°; C9-C10-C12-O13 177°", "relative_energy_kcal_per_mol": 2.75}
{"conformer": "5", "shape": "C4-C5-C6-C7 177°; C5-C6-C7-O8 -82°; C6-C7-O8-H33 -178°; C9-C10-N11-H36 -174°; C9-C10-C12-O13 -62°; hydrogen bond N11-H···O8 2.18 Å", "relative_energy_kcal_per_mol": 3.12}